Conformers of C=CO[C@H](/C=C\Cl)[C@H]1CO1 (computed, isolated molecules, atoms numbered as in the SMILES, hydrogens last, from a machine-learned potential, ±0.1 kcal/mol):

conformer: shape | relative energy (kcal/mol)
1: C1-C2-O3-C4 0°; C2-O3-C4-C5 -76°; O3-C4-C5-C6 139°; O3-C4-C8-C9 -151° | 0.00
2: C1-C2-O3-C4 -1°; C2-O3-C4-C5 -75°; O3-C4-C5-C6 137°; O3-C4-C8-C9 -16° | 0.37
3: C1-C2-O3-C4 1°; C2-O3-C4-C5 -76°; O3-C4-C5-C6 141°; O3-C4-C8-C9 104° | 1.00
4: C1-C2-O3-C4 -180°; C2-O3-C4-C5 -168°; O3-C4-C5-C6 143°; O3-C4-C8-C9 -152° | 1.34
5: C1-C2-O3-C4 170°; C2-O3-C4-C5 -68°; O3-C4-C5-C6 118°; O3-C4-C8-C9 -11° | 1.87